Conformers (calculated, isolated molecules, atoms numbered as in the SMILES, hydrogens last, ±0.004 eV):

N#CCN(C(=O)O)c1ccncc1:

| conformer | shape | relative energy (eV) |
| --- | --- | --- |
| 1 | C2-C3-N4-C5 82°; C3-N4-C5-O6 6°; N4-C5-O7-H16 178°; C3-N4-C8-C9 35° | 0.000 |
| 2 | C2-C3-N4-C5 -81°; C3-N4-C5-O6 175°; N4-C5-O7-H16 179°; C3-N4-C8-C9 151° | 0.006 |
| 3 | C2-C3-N4-C5 96°; C3-N4-C5-O6 5°; N4-C5-O7-H16 -178°; C3-N4-C8-C9 -70° | 0.038 |
| 4 | C2-C3-N4-C5 115°; C3-N4-C5-O6 174°; N4-C5-O7-H16 179°; C3-N4-C8-C9 -14° | 0.078 |

N#CCN(CC#N)C(=O)O:

| conformer | shape | relative energy (eV) |
| --- | --- | --- |
| 1 | C2-C3-N4-C5 -72°; C3-N4-C5-C6 -66°; C3-N4-C8-O9 -174°; N4-C8-O10-H15 179° | 0.000 |
| 2 | C2-C3-N4-C5 -65°; C3-N4-C5-C6 93°; C3-N4-C8-O9 7°; N4-C8-O10-H15 180° | 0.094 |

15
N#CCN(CC#N)C(=O)O conformer 1, 0.000 eV
N 0.8676 -3.0191 -0.4634
C 0.1274 -2.1522 -0.2734
C -0.7700 -1.0127 -0.0127
N -0.0670 0.2491 -0.0873
C 0.8546 0.5690 0.9814
C 0.1351 0.7607 2.2480
N -0.4578 0.8712 3.2336
C -0.0114 1.0066 -1.2242
O 0.6468 2.0093 -1.3494
O -0.8016 0.5032 -2.1926
H -1.1946 -1.1242 0.9854
H -1.5823 -1.0221 -0.7306
H 1.3764 1.4824 0.7093
H 1.5889 -0.2291 1.1132
H -0.7122 1.1079 -2.9373

15
N#CCN(CC#N)C(=O)O conformer 2, 0.094 eV
N -2.8259 1.1707 0.7245
C -1.7815 0.7932 1.0439
C -0.4673 0.2700 1.4524
N 0.3553 -0.1285 0.3329
C -0.0722 -1.2334 -0.5010
C -0.8652 -0.8209 -1.6718
N -1.4719 -0.5114 -2.6049
C 1.3443 0.7302 -0.0659
O 1.6610 1.7363 0.5172
O 1.9421 0.2847 -1.1866
H 0.0700 1.0418 1.9966
H -0.6268 -0.5812 2.1133
H -0.6743 -1.9062 0.1070
H 0.7954 -1.7831 -0.8550
H 2.6169 0.9377 -1.4025

N#CCN(F)C(=O)O:

| conformer | shape | relative energy (eV) |
| --- | --- | --- |
| 1 | C2-C3-N4-F5 -61°; C3-N4-C6-O7 36°; N4-C6-O8-H11 -176° | 0.000 |
| 2 | C2-C3-N4-F5 59°; C3-N4-C6-O7 -41°; N4-C6-O8-H11 -9° | 0.034 |
| 3 | C2-C3-N4-F5 66°; C3-N4-C6-O7 141°; N4-C6-O8-H11 -176° | 0.057 |
| 4 | C2-C3-N4-F5 -71°; C3-N4-C6-O7 -40°; N4-C6-O8-H11 -6° | 0.066 |
| 5 | C2-C3-N4-F5 -70°; C3-N4-C6-O7 139°; N4-C6-O8-H11 -174° | 0.111 |

11
N#CCN(F)C(=O)O conformer 1, 0.000 eV
N 0.6943 0.9328 2.5282
C 0.8403 0.2296 1.6235
C 1.0057 -0.6633 0.4667
N -0.1813 -0.7506 -0.3605
F -1.2193 -1.2610 0.4202
C -0.5584 0.4325 -1.0150
O 0.2652 1.2003 -1.4320
O -1.8731 0.5163 -1.1762
H 1.2514 -1.6659 0.8031
H 1.8021 -0.2906 -0.1713
H -2.0270 1.3200 -1.6867

11
N#CCN(F)C(=O)O conformer 2, 0.034 eV
N 0.7311 2.1753 -1.4744
C 0.4052 1.0732 -1.3591
C -0.0269 -0.3215 -1.1904
N -0.5221 -0.6090 0.1444
F -1.6161 0.2598 0.3820
C 0.4399 -0.4764 1.1896
O 1.5530 -0.8712 1.0186
O -0.0284 0.0054 2.3295
H -0.8147 -0.5569 -1.8995
H 0.8140 -0.9911 -1.3489
H -0.9350 0.3125 2.2082

11
N#CCN(F)C(=O)O conformer 3, 0.057 eV
N -0.7942 -2.5416 -0.5155
C -0.6654 -1.6133 0.1600
C -0.4782 -0.4234 1.0042
N -0.4418 0.8210 0.2559
F -1.6973 1.0068 -0.3106
C 0.5248 0.9677 -0.7594
O 0.3483 1.5032 -1.8080
O 1.6900 0.4777 -0.3008
H -1.2906 -0.3460 1.7208
H 0.4617 -0.5020 1.5427
H 2.3426 0.6498 -0.9894

11
N#CCN(F)C(=O)O conformer 4, 0.066 eV
N -0.0727 1.2862 -3.0493
C -0.2334 1.0620 -1.9281
C -0.4747 0.7903 -0.5107
N 0.4261 -0.2437 -0.0292
F -0.0030 -1.4664 -0.6037
C 0.4712 -0.3713 1.3886
O 0.4521 0.6016 2.0805
O 0.6256 -1.6094 1.8333
H -1.5179 0.5075 -0.3614
H -0.2569 1.6747 0.0832
H 0.5834 -2.2314 1.0969

N#CCN(N)C(=O)O:

| conformer | shape | relative energy (eV) |
| --- | --- | --- |
| 1 | C2-C3-N4-N5 72°; C3-N4-N5-H11 -109°; C3-N4-C6-O7 162°; N4-C6-O8-H13 -179° | 0.000 |
| 2 | C2-C3-N4-N5 53°; C3-N4-N5-H11 74°; C3-N4-C6-O7 -18°; N4-C6-O8-H13 -5° | 0.010 |
| 3 | C2-C3-N4-N5 -67°; C3-N4-N5-H11 105°; C3-N4-C6-O7 14°; N4-C6-O8-H13 -178° | 0.013 |
| 4 | C2-C3-N4-N5 64°; C3-N4-N5-H11 130°; C3-N4-C6-O7 -15°; N4-C6-O8-H13 -2° | 0.304 |

13
N#CCN(N)C(=O)O conformer 1, 0.000 eV
N 2.4607 0.1543 1.6668
C 1.5368 -0.3890 1.2347
C 0.3504 -1.0472 0.6579
N -0.2199 -0.2854 -0.4312
N 0.5449 -0.3087 -1.6120
C -1.0039 0.8158 -0.2077
O -1.2463 1.6568 -1.0365
O -1.4986 0.8245 1.0472
H 0.6432 -2.0175 0.2680
H -0.3932 -1.1830 1.4364
H 0.9655 0.6056 -1.7439
H -0.0948 -0.4422 -2.3844
H -2.0448 1.6159 1.1045

13
N#CCN(N)C(=O)O conformer 2, 0.010 eV
N 2.2732 -0.2761 -1.8077
C 1.3367 0.2912 -1.4364
C 0.1739 0.9681 -0.8365
N -0.3395 0.2136 0.2864
N 0.5464 -0.1580 1.3095
C -1.4097 -0.6551 0.0417
O -2.0935 -0.5679 -0.9410
O -1.6171 -1.5365 1.0162
H 0.4790 1.9620 -0.5128
H -0.6248 1.0567 -1.5677
H 0.7669 0.6525 1.8721
H 1.4059 -0.5349 0.9183
H -0.8974 -1.4156 1.6581

13
N#CCN(N)C(=O)O conformer 3, 0.013 eV
N 3.0575 0.3736 -0.0792
C 1.9944 0.7221 0.2105
C 0.6196 1.1374 0.5405
N -0.3576 0.2685 -0.0716
N -0.4095 0.3366 -1.4746
C -0.7597 -0.8364 0.6280
O -0.5486 -1.0220 1.8017
O -1.4618 -1.6826 -0.1535
H 0.4844 1.1040 1.6175
H 0.4628 2.1495 0.1783
H 0.0244 -0.4886 -1.8722
H -1.3798 0.3402 -1.7559
H -1.7261 -2.4021 0.4304

13
N#CCN(N)C(=O)O conformer 4, 0.304 eV
N -0.8243 -1.1446 2.6625
C -1.0210 -0.4754 1.7412
C -1.2275 0.3348 0.5284
N -0.1278 0.1794 -0.4025
N 0.0026 -1.1159 -0.9092
C 0.9611 1.0310 -0.2311
O 0.9135 2.0190 0.4462
O 2.0630 0.6928 -0.9204
H -2.1443 0.0132 0.0427
H -1.3006 1.3826 0.8017
H 0.0809 -1.1265 -1.9137
H 0.7134 -1.6645 -0.4443
H 1.9109 -0.1260 -1.4012